Computed isomers (gas phase, 298.15 K)

C14H15FN4O2S (±0.3 kcal/mol):

isomer,ΔH relative to the lowest isomer listed (kcal/mol)
CCOc1cnncc1[C@H](C#Cn1nccc1F)[C@H](S)OC,0.0
CCOc1cnncc1[C@H](C#Cn1nccc1F)[C@@H](S)OC,0.1

C9H12F2N4O3 (±0.3 kcal/mol):

isomer,ΔH relative to the lowest isomer listed (kcal/mol)
N[C@H]1CC[C@H](C(F)(F)OC(=O)c2cnn[nH]2)OC1,0.0
N[C@H]1CC[C@@H](C(F)(F)OC(=O)c2cnn[nH]2)OC1,0.1

C8H18N2O2Si (±0.6 kcal/mol):

isomer,ΔH relative to the lowest isomer listed (kcal/mol)
CC(=O)NCNC(=O)C[Si](C)(C)C,0.0
CC(=O)NCN(C=O)C[Si](C)(C)C,16.1
C[Si](C)(C)[C@H](N)C(=O)NC[C@@H]1CO1,48.1